Tautomers (computed, gas phase, 298.15 K, ±0.03 eV)

tautomer A	tautomer B	ΔH (A to B) (eV)	ΔG (A to B) (eV)
C#Cc1cccc(Cl)c1NC(C)=O	C#Cc1cccc(Cl)c1N=C(C)O	0.290	0.307
C#Cc1cccc(Cl)c1NC(C)=O	C#Cc1cccc(Cl)c1NC(=C)O	0.967	0.999
O=C(NCCO)NCC(F)(F)F	OCCN=C(O)NCC(F)(F)F	0.600	0.640
O=C(NCCO)NCC(F)(F)F	OCCNC(O)=NCC(F)(F)F	0.683	0.728
CC(=O)Nc1c[nH]c2cc(S(C)(=O)=O)ccc12	C=C(O)Nc1c[nH]c2cc(S(C)(=O)=O)ccc12	1.101	1.122
CC(=O)Nc1c[nH]c2cc(S(C)(=O)=O)ccc12	CC(O)=Nc1c[nH]c2cc(S(C)(=O)=O)ccc12	0.481	0.503
O=[N+]([O-])C1CCCC1F	[O-][N+](O)=C1CCCC1F	0.467	0.462
O=C(O)CC(Cl)CC(F)(F)F	OC(O)=CC(Cl)CC(F)(F)F	1.016	0.998
CC(=O)CCC(COC(C)=O)Cc1ccccc1	C=C(O)OCC(CC=C(C)O)Cc1ccccc1	1.619	1.620
CC(=O)CCC(COC(C)=O)Cc1ccccc1	CC(=O)OCC(CC=C(C)O)Cc1ccccc1	0.508	0.479
CC(=O)CCC(COC(C)=O)Cc1ccccc1	C=C(O)CCC(COC(=C)O)Cc1ccccc1	1.672	1.676
CC(=O)CCC(COC(C)=O)Cc1ccccc1	C=C(O)CCC(COC(C)=O)Cc1ccccc1	0.606	0.582